Conformers of Cc1ccc(S(C)(=O)=O)c(CN)c1Cl, computed (isolated molecules, atoms numbered as in the SMILES, hydrogens last, from a machine-learned potential, ±0.4 kJ/mol)

{"conformer": "1", "shape": "C4-C5-S6-C7 -110°; C5-C10-C11-N12 -97°; C10-C11-N12-H25 178°", "delta_e_kj_per_mol": 0.00}
{"conformer": "2", "shape": "C4-C5-S6-C7 105°; C5-C10-C11-N12 -94°; C10-C11-N12-H25 63°", "delta_e_kj_per_mol": 0.72}
{"conformer": "3", "shape": "C4-C5-S6-C7 -90°; C5-C10-C11-N12 -64°; C10-C11-N12-H25 115°", "delta_e_kj_per_mol": 8.11}
{"conformer": "4", "shape": "C4-C5-S6-C7 6°; C5-C10-C11-N12 95°; C10-C11-N12-H25 -63°", "delta_e_kj_per_mol": 11.62}